Reaction thermochemistry, computed (gas phase, 298.15 K, from a machine-learned potential, ±0.6 kcal/mol)

reaction: heat of reaction (kcal/mol) | ΔG (kcal/mol)
CC1CCCC1F + ClCl (chlorine) -> CC1CC(Cl)CC1F + Cl (hydrogen chloride): -30.6 | -29.8
CC1CCCC1F + ClCl (chlorine) -> CC1(Cl)CCCC1F + Cl (hydrogen chloride): -33.4 | -32.2